# Computed conformers (isolated molecules, atoms numbered as in the SMILES, hydrogens last, ±0.1 kcal/mol)

## O=N[C@@H](Cc1ccc(F)cc1)c1cccs1

conformer: shape | energy above the lowest (kcal/mol)
1: O1-N2-C3-C4 110°; N2-C3-C4-C5 -177°; C3-C4-C5-C6 87°; N2-C3-C12-C13 127° | 0.00
2: O1-N2-C3-C4 128°; N2-C3-C4-C5 -66°; C3-C4-C5-C6 92°; N2-C3-C12-C13 106° | 0.60
3: O1-N2-C3-C4 132°; N2-C3-C4-C5 -66°; C3-C4-C5-C6 93°; N2-C3-C12-C13 -83° | 0.89
4: O1-N2-C3-C4 103°; N2-C3-C4-C5 65°; C3-C4-C5-C6 89°; N2-C3-C12-C13 -36° | 1.66
5: O1-N2-C3-C4 105°; N2-C3-C4-C5 71°; C3-C4-C5-C6 93°; N2-C3-C12-C13 149° | 1.74

## O=N[C@@H](Cc1ccc([N+](=O)[O-])cc1)C1CCC1

1: O1-N2-C3-C4 134°; N2-C3-C4-C5 -66°; C3-C4-C5-C6 -84°; C7-C8-N9-O10 -180°; N2-C3-C14-C15 175° | 0.00
2: O1-N2-C3-C4 130°; N2-C3-C4-C5 -176°; C3-C4-C5-C6 70°; C7-C8-N9-O10 180°; N2-C3-C14-C15 63° | 0.49
3: O1-N2-C3-C4 -124°; N2-C3-C4-C5 71°; C3-C4-C5-C6 99°; C7-C8-N9-O10 -179°; N2-C3-C14-C15 172° | 0.60
4: O1-N2-C3-C4 117°; N2-C3-C4-C5 -67°; C3-C4-C5-C6 94°; C7-C8-N9-O10 -180°; N2-C3-C14-C15 -55° | 1.21

## O=N[C@@H](Cc1ccc([N+](=O)[O-])cc1)[N+](=O)[O-]

1: O1-N2-C3-C4 71°; N2-C3-C4-C5 179°; C3-C4-C5-C6 84°; C7-C8-N9-O10 0°; N2-C3-N14-O15 109° | 0.00
2: O1-N2-C3-C4 95°; N2-C3-C4-C5 -71°; C3-C4-C5-C6 -77°; C7-C8-N9-O10 -180°; N2-C3-N14-O15 -75° | 1.47
3: O1-N2-C3-C4 28°; N2-C3-C4-C5 69°; C3-C4-C5-C6 -91°; C7-C8-N9-O10 180°; N2-C3-N14-O15 151° | 1.84
4: O1-N2-C3-C4 86°; N2-C3-C4-C5 49°; C3-C4-C5-C6 -89°; C7-C8-N9-O10 0°; N2-C3-N14-O15 38° | 2.19

## O=N[C@@H](Cc1ccc([N+](=O)[O-])cc1)c1cccs1

1: O1-N2-C3-C4 112°; N2-C3-C4-C5 -178°; C3-C4-C5-C6 86°; C7-C8-N9-O10 179°; N2-C3-C14-C15 126° | 0.00
2: O1-N2-C3-C4 112°; N2-C3-C4-C5 -179°; C3-C4-C5-C6 -95°; C7-C8-N9-O10 1°; N2-C3-C14-C15 127° | 0.01
3: O1-N2-C3-C4 129°; N2-C3-C4-C5 -66°; C3-C4-C5-C6 93°; C7-C8-N9-O10 0°; N2-C3-C14-C15 105° | 0.73
4: O1-N2-C3-C4 -20°; N2-C3-C4-C5 -68°; C3-C4-C5-C6 -74°; C7-C8-N9-O10 180°; N2-C3-C14-C15 96° | 1.35

## O=N[C@@H](Cc1ccccc1)C1CCC1

1: O1-N2-C3-C4 133°; N2-C3-C4-C5 -67°; C3-C4-C5-C6 -78°; N2-C3-C11-C12 70° | 0.00
2: O1-N2-C3-C4 123°; N2-C3-C4-C5 176°; C3-C4-C5-C6 70°; N2-C3-C11-C12 59° | 0.11
3: O1-N2-C3-C4 103°; N2-C3-C4-C5 -178°; C3-C4-C5-C6 -102°; N2-C3-C11-C12 52° | 0.44
4: O1-N2-C3-C4 134°; N2-C3-C4-C5 72°; C3-C4-C5-C6 106°; N2-C3-C11-C12 173° | 0.69
5: O1-N2-C3-C4 132°; N2-C3-C4-C5 -72°; C3-C4-C5-C6 89°; N2-C3-C11-C12 70° | 0.76

## O=N[C@@H](Cc1ccccc1)Cc1cccs1

1: O1-N2-C3-C4 -127°; N2-C3-C4-C5 72°; C3-C4-C5-C6 105°; N2-C3-C11-C12 175°; C3-C11-C12-C13 126° | 0.00
2: O1-N2-C3-C4 129°; N2-C3-C4-C5 -70°; C3-C4-C5-C6 88°; N2-C3-C11-C12 178°; C3-C11-C12-C13 -68° | 0.99
3: O1-N2-C3-C4 143°; N2-C3-C4-C5 73°; C3-C4-C5-C6 112°; N2-C3-C11-C12 178°; C3-C11-C12-C13 124° | 1.02
4: O1-N2-C3-C4 120°; N2-C3-C4-C5 -67°; C3-C4-C5-C6 99°; N2-C3-C11-C12 68°; C3-C11-C12-C13 -97° | 1.13
5: O1-N2-C3-C4 104°; N2-C3-C4-C5 -179°; C3-C4-C5-C6 69°; N2-C3-C11-C12 -69°; C3-C11-C12-C13 46° | 1.18